Calculated proton affinities (gas phase, 298.15 K, from a machine-learned potential, ±0.4 kcal/mol):

**CCc1c[nH]c(O)c1**

ion formed: atom; proton affinity (kcal/mol)
CCc1c[nH]c([OH2+])c1: O; 175.0

**OCC=CCBr**

[OH2+]CC=CCBr: O; 186.6